Calculated positions (Å), relaxed molecules. Atoms in no particular order

atom  x (Å)   y (Å)   z (Å)
H1    0.377   -2.957  -0.055
H2    -0.914  2.784   -0.243
H3    -0.230  0.503   -1.202
Cl4   -2.317  -0.822  0.278
C5    -0.547  -0.952  0.370
H6    2.060   -1.083  0.078
H7    -1.340  1.994   1.294
S8    0.935   1.512   0.633
C9    -0.557  2.517   0.750
C10   0.150   -1.997  -0.508
H11   -0.288  3.422   1.288
H12   -0.284  -1.046  1.420
H13   -0.398  -2.143  -1.436
C14   0.291   0.140   -0.315
H15   1.765   -0.898  -1.665
C16   1.296   -0.972  -0.689

Bonds of each atom but hydrogen, with their lengths:
Cl4: C5 1.777
C5: Cl4 1.777, C10 1.533, H12 1.087, C14 1.538
S8: C9 1.803, C14 1.788
C9: H2 1.088, H7 1.087, S8 1.803, H11 1.087
C10: H1 1.086, C5 1.533, H13 1.088, C16 1.548
C14: H3 1.091, C5 1.538, S8 1.788, C16 1.545
C16: H6 1.088, C10 1.548, C14 1.545, H15 1.085

SMILES: CS[C@H]1CC[C@@H]1Cl

Atoms in the order of the SMILES: C9, S8, C14, C16, C10, C5, Cl4

---

atom  x (Å)   y (Å)   z (Å)
H1    -1.564  -2.210  0.838
H2    2.450   -0.802  0.239
H3    -0.328  2.481   -0.628
H4    3.630   0.382   -0.217
C5    -0.642  1.544   -0.185
C6    0.074   -0.732  0.598
H7    -2.463  2.309   0.609
C8    -2.086  1.394   0.154
O9    1.991   2.160   -0.714
H10   -2.269  0.556   0.820
H11   0.616   -1.745  -1.307
F12   -2.828  1.179   -1.008
H13   0.349   -0.860  1.638
H14   -1.705  -1.171  -0.653
N15   2.686   0.150   0.036
C16   0.333   -1.938  -0.282
H17   0.788   -2.807  0.168
C18   -1.067  -1.582  0.115
C19   0.310   0.631   0.047
C20   1.723   1.061   -0.265

Bonds of each atom but hydrogen, with their lengths:
C5: H3 1.083, C8 1.491, C19 1.339
C6: H13 1.083, C16 1.515, C18 1.503, C19 1.489
C8: C5 1.491, H7 1.089, H10 1.086, F12 1.395
O9: C20 1.217
F12: C8 1.395
N15: H2 1.002, H4 1.004, C20 1.359
C16: C6 1.515, H11 1.081, H17 1.079, C18 1.498
C18: H1 1.079, C6 1.503, H14 1.080, C16 1.498
C19: C5 1.339, C6 1.489, C20 1.510
C20: O9 1.217, N15 1.359, C19 1.510

Double bonds: C5=C19, O9=C20

C19=C5 E: C20 and C8 on opposite sides

SMILES: NC(=O)/C(=C/CF)C1CC1

Atoms in the order of the SMILES: N15, C20, O9, C19, C5, C8, F12, C6, C16, C18